Reaction thermochemistry (computed, isolated molecules, 298.15 K, from a machine-learned potential, ±3 kJ/mol)

reaction: heat of reaction (kJ/mol)
- CP(C)c1noc(NNC(C)(C)C(=O)O)n1 + methanol, CO = COC(=O)C(C)(C)NNc1nc(P(C)C)no1 + water, O: -23
- CP(C)c1nscc1C(O)n1cncn1 + nitric acid, O[N+](=O)[O-] = CP(C)c1nscc1C(O)n1cnc([N+](=O)[O-])n1 + water, O: -94
- CP(C)c1oc(C#Cc2nnno2)cc1SCB(O)O + chlorine, ClCl = CP(C)c1oc(C#Cc2nnno2)cc1SC(Cl)B(O)O + hydrogen chloride, Cl: -106
- CP(C)n1cnc(F)n1 + chlorine, ClCl = CP(C)n1nc(F)nc1Cl + hydrogen chloride, Cl: -106
- CP(C)n1cncn1 + chlorine, ClCl = CP(C)n1ncnc1Cl + hydrogen chloride, Cl: -108
- CP(C)n1cnnc1 + nitric acid, O[N+](=O)[O-] = CP(C)n1cnnc1[N+](=O)[O-] + water, O: -87
- CP(C)n1ncc(C(O)(SCF)c2ncnc(C#CC#N)n2)n1 + chlorine, ClCl = CP(C)n1ncc(C(O)(SCF)c2nc(Cl)nc(C#CC#N)n2)n1 + hydrogen chloride, Cl: -122
- CP(C)n1nccn1 + nitric acid, O[N+](=O)[O-] = CP(C)n1ncc([N+](=O)[O-])n1 + water, O: -101